**Geometry of CS(=O)(=O)c1nccc(S)n1, C5H6N2O2S2 (computed, gas phase, Å, at the energy minimum)**

17
CS(=O)(=O)c1nccc(S)n1 C5H6N2O2S2
H 0.188 2.721 1.326
H -0.456 1.314 3.291
C 0.027 1.656 1.224
C -0.010 -0.159 -0.089
H 1.582 0.821 -2.405
H -0.144 1.142 -2.758
N -0.351 -1.015 0.868
N 0.194 1.142 -0.007
H 0.760 -0.061 -3.728
C 0.644 0.398 -2.748
C -0.327 0.884 2.309
O 1.282 -1.847 -1.602
O -1.111 -1.405 -2.096
S -0.960 -1.534 3.399
C -0.510 -0.485 2.078
S 0.181 -0.939 -1.699
H -0.989 -2.633 2.637

Rotational constants (GHz): 1.726, 0.543, 0.450